# Conformers (calculated, isolated molecules, atoms numbered as in the SMILES, hydrogens last, from a machine-learned potential, ±0.1 kcal/mol)

## C[C@@]1(NO)CC[C@@H]2[C@H](OCS[C@@H]2S(C)(=O)=O)[C@H]1C(F)F

| conformer | shape | relative energy (kcal/mol) |
| --- | --- | --- |
| 1 | C1-C2-N3-O4 171°; C2-N3-O4-H25 127°; S11-C12-S13-C14 46°; C8-C17-C18-F19 -85°; C1 on C2 axial; N3 on C2 equatorial; C12 on C7 equatorial; O9 on C8 equatorial; C18 on C17 equatorial; C6 on C7 equatorial; C17 on C8 equatorial; S13 on C12 axial | 0.00 |
| 2 | C1-C2-N3-O4 -172°; C2-N3-O4-H25 -126°; S11-C12-S13-C14 -42°; C8-C17-C18-F19 55° | 5.21 |
| 3 | C1-C2-N3-O4 55°; C2-N3-O4-H25 125°; S11-C12-S13-C14 145°; C8-C17-C18-F19 150°; C1 on C2 axial; N3 on C2 equatorial; C12 on C7 equatorial; O9 on C8 equatorial; C18 on C17 equatorial; C6 on C7 equatorial; C17 on C8 equatorial; S13 on C12 axial | 6.29 |
| 4 | C1-C2-N3-O4 56°; C2-N3-O4-H25 123°; S11-C12-S13-C14 -40°; C8-C17-C18-F19 174° | 6.77 |
| 5 | C1-C2-N3-O4 64°; C2-N3-O4-H25 -122°; S11-C12-S13-C14 55°; C8-C17-C18-F19 -77° | 7.73 |

## C[C@@]1(NO)CC[C@H]2[C@@H](OCS[C@@H]2S(C)(=O)=O)[C@@H]1C(F)F

| conformer | shape | relative energy (kcal/mol) |
| --- | --- | --- |
| 1 | C1-C2-N3-O4 55°; C2-N3-O4-H25 127°; S11-C12-S13-C14 58°; C8-C17-C18-F19 -78° | 0.00 |
| 2 | C1-C2-N3-O4 -46°; C2-N3-O4-H25 -117°; S11-C12-S13-C14 38°; C8-C17-C18-F19 -35°; C1 on C2 equatorial; N3 on C2 axial; C12 on C7 equatorial; O9 on C8 equatorial; C18 on C17 equatorial; C6 on C7 equatorial; C17 on C8 equatorial; S13 on C12 equatorial | 0.90 |
| 3 | C1-C2-N3-O4 -47°; C2-N3-O4-H25 -118°; S11-C12-S13-C14 -77°; C8-C17-C18-F19 -34°; C1 on C2 equatorial; N3 on C2 axial; C12 on C7 equatorial; O9 on C8 equatorial; C18 on C17 equatorial; C6 on C7 equatorial; C17 on C8 equatorial; S13 on C12 equatorial | 1.92 |
| 4 | C1-C2-N3-O4 51°; C2-N3-O4-H25 127°; S11-C12-S13-C14 -77°; C8-C17-C18-F19 -41°; C1 on C2 equatorial; N3 on C2 axial; C12 on C7 equatorial; O9 on C8 equatorial; C18 on C17 equatorial; C6 on C7 equatorial; C17 on C8 equatorial; S13 on C12 equatorial | 2.92 |
| 5 | C1-C2-N3-O4 49°; C2-N3-O4-H25 127°; S11-C12-S13-C14 56°; C8-C17-C18-F19 76° | 3.13 |

## C[C@@]1(NO)CC[C@H]2[C@@H](OCS[C@H]2S(C)(=O)=O)[C@@H]1C(F)F

| conformer | shape | relative energy (kcal/mol) |
| --- | --- | --- |
| 1 | C1-C2-N3-O4 58°; C2-N3-O4-H25 123°; S11-C12-S13-C14 -56°; C8-C17-C18-F19 -55° | 0.00 |
| 2 | C1-C2-N3-O4 -69°; C2-N3-O4-H25 123°; S11-C12-S13-C14 -48°; C8-C17-C18-F19 -68° | 1.40 |
| 3 | C1-C2-N3-O4 171°; C2-N3-O4-H25 138°; S11-C12-S13-C14 -56°; C8-C17-C18-F19 -174° | 2.15 |
| 4 | C1-C2-N3-O4 55°; C2-N3-O4-H25 125°; S11-C12-S13-C14 -67°; C8-C17-C18-F19 174° | 2.20 |
| 5 | C1-C2-N3-O4 -175°; C2-N3-O4-H25 -123°; S11-C12-S13-C14 49°; C8-C17-C18-F19 -69° | 2.73 |

## C[C@@]1(NO)CC[C@H]2[C@@H](OCS[C@H]2S(C)(=O)=O)[C@H]1C(F)F

| conformer | shape | relative energy (kcal/mol) |
| --- | --- | --- |
| 1 | C1-C2-N3-O4 58°; C2-N3-O4-H25 124°; S11-C12-S13-C14 -46°; C8-C17-C18-F19 -159°; C1 on C2 equatorial; N3 on C2 axial; C12 on C7 equatorial; O9 on C8 equatorial; C18 on C17 axial; C6 on C7 equatorial; C17 on C8 equatorial; S13 on C12 axial | 0.00 |
| 2 | C1-C2-N3-O4 -52°; C2-N3-O4-H25 -131°; S11-C12-S13-C14 -46°; C8-C17-C18-F19 55°; C1 on C2 equatorial; N3 on C2 axial; C12 on C7 equatorial; O9 on C8 equatorial; C18 on C17 axial; C6 on C7 equatorial; C17 on C8 equatorial; S13 on C12 axial | 3.28 |
| 3 | C1-C2-N3-O4 71°; C2-N3-O4-H25 -127°; S11-C12-S13-C14 -42°; C8-C17-C18-F19 50°; C1 on C2 equatorial; N3 on C2 axial; C12 on C7 equatorial; O9 on C8 equatorial; C18 on C17 axial; C6 on C7 equatorial; C17 on C8 equatorial; S13 on C12 axial | 3.99 |
| 4 | C1-C2-N3-O4 51°; C2-N3-O4-H25 124°; S11-C12-S13-C14 -40°; C8-C17-C18-F19 64° | 7.02 |
| 5 | C1-C2-N3-O4 174°; C2-N3-O4-H25 114°; S11-C12-S13-C14 -58°; C8-C17-C18-F19 89° | 7.46 |

## C[C@@]1(NO)CCCC[C@H]1S

| conformer | shape | relative energy (kcal/mol) |
| --- | --- | --- |
| 1 | C1-C2-N3-O4 53°; C2-N3-O4-H15 123°; C8-C9-S10-H25 52°; C1 on C2 axial; N3 on C2 equatorial; S10 on C9 equatorial | 0.00 |
| 2 | C1-C2-N3-O4 177°; C2-N3-O4-H15 117°; C8-C9-S10-H25 -43°; C1 on C2 axial; N3 on C2 equatorial; S10 on C9 equatorial | 0.91 |
| 3 | C1-C2-N3-O4 56°; C2-N3-O4-H15 122°; C8-C9-S10-H25 -148°; C1 on C2 axial; N3 on C2 equatorial; S10 on C9 equatorial | 0.95 |
| 4 | C1-C2-N3-O4 -61°; C2-N3-O4-H15 121°; C8-C9-S10-H25 175°; C1 on C2 axial; N3 on C2 equatorial; S10 on C9 equatorial | 2.83 |
| 5 | C1-C2-N3-O4 -54°; C2-N3-O4-H15 -58°; C8-C9-S10-H25 -70°; C1 on C2 axial; N3 on C2 equatorial; S10 on C9 equatorial | 4.89 |

## C[C@@]1(NO)CN(CCOB(O)O)Cc2[nH]nnc21

| conformer | shape | relative energy (kcal/mol) |
| --- | --- | --- |
| 1 | C1-C2-N3-O4 73°; C2-N3-O4-H23 -129°; C5-N6-C7-C8 -87°; N6-C7-C8-O9 -76°; C7-C8-O9-B10 102°; hydrogen bond O12-H···O4 1.92 Å | 0.00 |
| 2 | C1-C2-N3-O4 -79°; C2-N3-O4-H23 116°; C5-N6-C7-C8 -98°; N6-C7-C8-O9 -71°; C7-C8-O9-B10 103°; hydrogen bond N3-H···O12 2.17 Å | 2.74 |
| 3 | C1-C2-N3-O4 -93°; C2-N3-O4-H23 116°; C5-N6-C7-C8 -123°; N6-C7-C8-O9 -52°; C7-C8-O9-B10 89°; hydrogen bond N3-H···O11 2.10 Å; hydrogen bond O11-H···O4 2.17 Å | 4.53 |
| 4 | C1-C2-N3-O4 -171°; C2-N3-O4-H23 -127°; C5-N6-C7-C8 -51°; N6-C7-C8-O9 -64°; C7-C8-O9-B10 129° | 7.62 |
| 5 | C1-C2-N3-O4 -171°; C2-N3-O4-H23 -128°; C5-N6-C7-C8 81°; N6-C7-C8-O9 -175°; C7-C8-O9-B10 -86° | 7.71 |